Distorted molecules: calculated forces (hartree/bohr, ±0.00018) and positions (bohr); atoms in the order of the SMILES, hydrogens last

O=C(N[SiH3])N[N+](=O)[O-]

Energy above the relaxed shape: 0.0677 hartree

atom Fx Fy Fz x y z
O1 0.0025 0.0009 0.0030 -1.455 1.399 -2.955
C2 -0.0048 -0.0058 -0.0031 -0.294 0.973 -1.023
N3 0.0024 0.0029 0.0014 -0.382 -1.222 0.258
Si4 -0.0017 -0.0025 -0.0007 -2.290 -3.654 -0.943
N5 0.0219 0.0183 0.0195 1.240 2.954 -0.101
N6 0.0338 0.0533 0.0134 2.765 3.051 1.993
O7 -0.0613 -0.1046 -0.0194 4.212 5.630 2.382
O8 0.0063 0.0355 -0.0138 2.890 1.194 3.356
H9 -0.0013 -0.0013 -0.0007 0.685 -1.330 1.834
H10 0.0003 0.0003 0.0002 -4.936 -2.830 -1.058
H11 0.0003 0.0004 0.0001 -1.393 -4.434 -3.449
H12 0.0002 0.0003 0.0001 -1.975 -5.712 0.899
H13 0.0013 0.0024 0.0001 1.263 4.574 -1.100

COCC[C@@H](B(O)O)C(=O)O

Energy above the relaxed shape: 0.0364 hartree

atom Fx Fy Fz x y z
C1 0.0006 0.0001 0.0001 3.450 4.322 -0.061
O2 0.0000 -0.0003 -0.0002 2.792 1.742 -0.103
C3 0.0003 -0.0001 0.0006 2.010 0.851 2.285
C4 -0.0045 0.0030 0.0042 0.741 -1.667 1.843
C5 -0.0450 0.0277 0.0458 -1.800 -1.355 0.439
B6 -0.0041 0.0046 0.0032 -1.558 0.443 -1.984
O7 0.0001 -0.0012 0.0007 -0.792 -0.417 -4.273
O8 0.0004 0.0002 -0.0014 -2.405 2.866 -1.740
C9 -0.0067 0.0000 0.0052 -2.673 -3.916 -0.382
O10 0.0009 0.0021 0.0002 -1.603 -5.209 -1.941
O11 0.0005 -0.0012 -0.0009 -4.795 -4.696 0.776
H12 -0.0003 0.0001 0.0002 1.822 5.485 0.453
H13 0.0000 0.0001 -0.0001 4.076 4.819 -1.952
H14 -0.0003 -0.0001 -0.0002 4.987 4.676 1.275
H15 0.0000 -0.0004 -0.0001 0.689 2.196 3.147
H16 -0.0002 0.0000 -0.0003 3.643 0.650 3.544
H17 0.0003 -0.0002 -0.0003 0.428 -2.615 3.647
H18 -0.0006 -0.0004 -0.0013 2.009 -2.844 0.724
H19 0.0582 -0.0337 -0.0552 -3.601 -0.318 2.124
H20 0.0000 0.0000 -0.0002 -0.419 -2.200 -4.222
H21 0.0002 -0.0003 0.0004 -2.237 3.774 -3.303
H22 0.0001 -0.0001 -0.0002 -5.178 -6.344 0.090

NC(=O)CC(=O)/C=C/CCl

Energy above the relaxed shape: 0.1814 hartree

atom Fx Fy Fz x y z
N1 -0.1556 -0.0912 -0.0651 0.536 5.298 1.491
C2 0.0474 0.0227 -0.1210 0.350 3.582 -0.414
O3 -0.0774 0.0004 0.1170 2.032 3.482 -2.419
C4 0.0744 -0.0445 -0.0424 -2.219 2.211 -0.756
C5 0.1106 -0.0823 -0.2448 -2.223 0.210 1.408
O6 -0.1336 0.0831 0.2729 -3.075 0.699 3.203
C7 0.0300 0.2245 -0.2110 -0.877 -2.341 1.229
C8 0.0636 -0.0171 -0.0330 0.562 -2.647 -0.752
C9 -0.1170 -0.0021 -0.0683 2.222 -5.026 -0.863
Cl10 -0.0015 -0.0136 0.0182 1.429 -7.417 1.169
H11 0.1700 0.0689 0.0409 2.071 5.826 1.767
H12 -0.0052 0.0041 0.0201 -0.802 5.136 2.779
H13 -0.0195 0.0118 0.0054 -3.744 3.484 -0.668
H14 -0.0186 0.0171 0.0422 -1.881 1.361 -2.784
H15 -0.0600 -0.1786 0.1975 -1.311 -3.398 2.411
H16 -0.0120 -0.0294 0.0408 0.984 -1.185 -2.379
H17 0.1132 0.0261 0.0134 4.022 -4.775 -1.047
H18 -0.0088 0.0002 0.0169 1.949 -5.768 -2.849

CS/C=C/C(=O)CC(=O)O

Energy above the relaxed shape: 0.1819 hartree

atom Fx Fy Fz x y z
C1 0.0767 -0.0314 -0.0863 3.797 2.924 6.136
S2 -0.0175 -0.0034 -0.0120 1.189 3.752 4.266
C3 -0.1865 0.0742 -0.0776 1.238 1.358 2.145
C4 0.0458 0.2589 0.2552 -0.894 0.881 0.138
C5 0.0143 -0.1919 -0.1783 -0.918 -0.833 -1.426
O6 0.0143 -0.0148 0.0029 0.722 -2.532 -1.419
C7 -0.0601 -0.0432 0.1090 -2.851 -0.975 -3.558
C8 0.0704 0.0151 0.0560 -3.116 -3.172 -5.375
O9 -0.0625 -0.0112 -0.0607 -4.754 -3.177 -6.809
O10 -0.0348 -0.0127 -0.0364 -1.311 -4.927 -5.122
H11 -0.0527 0.0104 0.0435 5.722 2.793 4.617
H12 -0.0117 -0.0052 0.0162 3.845 1.012 6.788
H13 0.0061 0.0252 0.0329 4.216 4.370 7.369
H14 0.1174 -0.1071 0.0069 2.486 0.110 2.176
H15 0.0107 -0.0315 -0.0172 -2.266 2.527 0.405
H16 0.0541 0.0107 -0.0547 -4.947 -1.295 -1.904
H17 -0.0159 0.0501 -0.0336 -3.069 0.814 -4.199
H18 0.0320 0.0077 0.0341 -0.241 -4.281 -3.862

CS(=O)(=O)CC(=O)C(=O)CCN

Energy above the relaxed shape: 0.0180 hartree

atom Fx Fy Fz x y z
C1 -0.0016 -0.0674 0.0298 0.629 -1.757 4.042
S2 -0.0240 0.0146 -0.0098 1.404 -3.796 1.491
O3 0.0062 0.0017 0.0059 1.736 -6.338 2.339
O4 0.0086 -0.0040 -0.0007 3.267 -2.499 0.012
C5 0.0039 0.0065 -0.0156 -1.420 -3.851 -0.414
C6 -0.0178 -0.0252 0.0743 -1.507 -1.538 -2.224
O7 0.0124 0.0034 -0.0530 -1.003 -1.683 -4.373
C8 0.0032 0.0488 -0.0161 -2.505 0.865 -0.968
O9 0.0011 -0.0161 0.0023 -3.929 0.863 0.814
C10 0.0183 -0.0501 -0.0398 -1.677 3.350 -2.253
C11 -0.0295 -0.0008 0.0123 1.236 3.577 -2.114
N12 0.0310 -0.0471 -0.0286 1.921 3.547 0.580
H13 -0.0082 0.0078 -0.0011 2.301 -2.042 5.257
H14 -0.0031 0.0363 -0.0136 0.381 0.088 3.450
H15 0.0184 0.0120 -0.0097 -1.073 -2.599 5.010
H16 -0.0030 0.0044 0.0041 -1.187 -5.562 -1.565
H17 0.0043 -0.0021 0.0004 -3.113 -3.908 0.762
H18 -0.0165 0.0245 0.0181 -2.604 4.907 -1.491
H19 0.0040 0.0032 0.0190 -2.213 3.167 -4.310
H20 0.0036 0.0031 0.0033 2.048 1.942 -3.068
H21 0.0072 0.0054 -0.0043 1.745 5.287 -3.103
H22 -0.0023 0.0330 0.0126 1.661 5.161 1.422
H23 -0.0164 0.0082 0.0100 3.809 3.047 0.616

Nc1ccc([C@@H]2CC=CC(=O)C2)cc1

Energy above the relaxed shape: 0.0962 hartree

atom Fx Fy Fz x y z
N1 0.0864 -0.0292 -0.0696 7.442 0.183 -4.503
C2 -0.0176 -0.0023 0.0450 5.167 0.005 -3.446
C3 -0.1239 0.0219 -0.0958 5.163 -0.273 -0.781
C4 -0.0370 -0.0253 0.0786 2.842 -0.068 0.309
C5 0.0091 0.0147 0.0150 0.507 0.068 -0.917
C6 0.0016 -0.0257 -0.0566 -2.041 0.090 0.522
C7 0.0704 -0.0295 0.0772 -2.475 2.358 2.028
C8 -0.0520 -0.0960 0.0178 -4.669 2.445 3.591
C9 0.0543 0.0027 -0.0382 -6.091 0.310 4.107
C10 0.1057 0.0615 -0.0236 -5.277 -2.239 3.236
O11 -0.0607 -0.0655 0.0188 -6.230 -4.186 3.582
C12 -0.0476 0.0616 0.0092 -2.462 -2.373 1.997
C13 -0.1051 -0.0056 -0.0123 0.742 0.384 -3.485
C14 0.0456 -0.0063 0.0061 2.909 0.359 -4.789
H15 -0.0349 0.0169 0.0034 9.043 -0.711 -3.723
H16 -0.0065 0.0167 0.0184 7.522 -0.488 -6.357
H17 0.1114 -0.0112 0.0681 6.616 -0.395 0.265
H18 0.0121 0.0091 -0.0351 2.633 -0.383 2.472
H19 0.0050 -0.0120 -0.0011 -3.518 0.280 -0.952
H20 0.0062 0.0732 -0.0590 -2.446 3.984 1.119
H21 -0.0269 -0.0003 -0.0082 -0.669 2.567 3.268
H22 -0.0102 0.0509 0.0177 -5.418 4.060 4.317
H23 -0.0428 0.0138 0.0289 -7.700 0.096 5.152
H24 0.0074 -0.0249 -0.0111 -2.453 -3.945 0.795
H25 0.0084 -0.0142 0.0139 -1.086 -2.302 3.472
H26 0.0396 0.0025 0.0111 -1.206 0.467 -4.513
H27 0.0023 0.0024 -0.0185 2.923 0.570 -6.771